## Isomers (computed, isolated molecules, 298.15 K, ±0.01 eV)

### C6H7NO2

isomer,ΔH relative to the lowest isomer listed (eV)
C=C[C@H]1C(=O)N[C@@H]1C=O,0.000
C=C[C@H]1C(=O)N[C@H]1C=O,0.015

### C9H17NOS

isomer,ΔH relative to the lowest isomer listed (eV)
C1CO[C@H]2CCNCC[C@H]2SC1,0.000
C1CO[C@H]2CCNCC[C@@H]2SC1,0.026

### C16H22FN3

isomer,ΔH relative to the lowest isomer listed (eV)
CC(C)/C(=C/[C@]12CCNC[C@H]1CC2)c1cncc(F)n1,0.006
CC(C)/C(=C/[C@]12CCNC[C@@H]1CC2)c1cncc(F)n1,0.527
CC(C)/C(=C\[C@]12CCNC[C@@H]1CC2)c1cncc(F)n1,0.445
CC(C)/C(=C\[C@]12CCNC[C@H]1CC2)c1cncc(F)n1,0.000